Distorted molecules, calculated positions (Å), displacements from the relaxed shape (Å), forces (eV/Å, ±0.009) and work on the way back, half of force times distance (eV). Atoms in the order of the SMILES, hydrogens last

# O=P(O)(O)Oc1ccc(C(F)(F)F)cc1

atom	x (Å)	y (Å)	z (Å)	dx (Å)	dy (Å)	dz (Å)	Fx (eV/Å)	Fy (eV/Å)	Fz (eV/Å)	work (eV)
O1	-2.373	-2.614	-0.920	-0.012	-0.186	0.049	-13.191	3.199	-2.504	0.280
P2	-1.064	-2.670	-0.744	-0.084	0.150	-0.013	12.476	-6.706	5.615	1.063
O3	0.067	-2.635	-1.732	0.067	-0.020	0.216	-0.373	1.325	-10.146	1.122
O4	-0.796	-4.210	-0.238	-0.028	0.109	0.069	0.848	0.549	-0.278	-0.008
O5	-0.109	-2.064	0.345	0.092	0.023	-0.088	-2.803	4.078	2.120	0.175
C6	-0.095	-0.513	0.461	-0.106	0.202	0.050	12.954	-13.349	2.115	1.982
C7	1.279	-0.375	0.709	-0.032	-0.096	0.082	4.082	5.944	-1.875	0.427
C8	1.774	1.116	0.550	0.206	0.035	-0.105	-10.110	-6.030	0.255	1.160
C9	0.476	1.906	0.399	-0.051	-0.081	-0.065	13.568	3.516	2.624	0.574
C10	0.894	3.328	0.465	0.052	-0.125	-0.013	-2.867	5.166	-0.940	0.391
F11	1.613	3.623	-0.704	-0.015	-0.174	-0.151	-0.833	-0.012	3.322	0.244
F12	-0.416	4.190	0.310	-0.160	-0.018	-0.095	3.719	-1.978	0.511	0.304
F13	1.491	3.966	1.708	-0.007	0.159	0.117	-1.457	-2.671	-4.376	0.463
C14	-0.668	1.469	0.206	0.100	-0.069	-0.046	-8.469	11.377	-1.962	0.771
C15	-0.972	0.285	0.296	0.066	0.112	0.066	-13.910	-7.458	-1.994	0.942
H16	-0.367	-2.625	-2.864	0.113	-0.080	-0.087	2.080	-0.282	5.111	0.094
H17	-1.581	-4.692	-0.049	0.015	0.027	-0.018	-0.827	-0.242	0.188	0.011
H18	2.148	-1.085	0.583	0.051	-0.080	-0.187	-1.891	0.188	0.658	0.117
H19	2.667	1.401	0.866	0.094	-0.039	0.043	3.760	1.646	0.812	-0.162
H20	-1.498	2.304	0.025	0.072	0.059	-0.086	1.788	-1.873	0.450	0.010
H21	-1.953	-0.504	0.111	0.084	-0.304	0.045	1.459	3.612	0.296	0.481

Sum of the work: 10.441 eV. Energy above the relaxed shape: 10.860 eV

# O[C@@H](Cc1cccs1)c1cccs1

atom	x (Å)	y (Å)	z (Å)	dx (Å)	dy (Å)	dz (Å)	Fx (eV/Å)	Fy (eV/Å)	Fz (eV/Å)	work (eV)
O1	3.143	0.206	0.002	0.046	0.010	-0.009	-1.349	-0.070	0.317	0.033
C2	1.750	-0.157	0.078	0.022	0.006	-0.064	0.092	-0.325	3.910	0.125
C3	1.148	0.786	1.257	-0.009	0.002	0.059	-1.596	0.154	-4.172	0.116
C4	-0.326	0.487	1.517	-0.049	-0.015	0.005	2.794	0.783	-0.456	0.075
C5	-0.723	-0.445	2.413	0.055	-0.043	0.003	-5.424	3.855	-4.155	0.238
C6	-2.203	-0.415	2.338	-0.005	0.042	-0.076	2.724	-5.938	5.961	0.358
C7	-2.745	0.424	1.589	0.007	0.013	0.073	-2.907	5.214	-5.478	0.176
S8	-1.547	1.405	0.625	0.006	0.119	-0.042	-0.270	-2.055	2.045	0.166
C9	1.013	-0.080	-1.125	0.016	0.011	0.036	-2.196	0.577	-4.420	0.094
C10	0.108	-0.965	-1.744	-0.037	0.056	-0.053	1.771	-2.965	4.524	0.236
C11	-0.466	-0.600	-2.951	-0.006	-0.010	-0.048	0.145	-0.162	1.388	0.033
C12	-0.072	0.628	-3.249	-0.021	-0.031	0.019	1.063	2.400	-0.639	0.054
S13	1.063	1.343	-2.166	-0.001	0.024	-0.018	-0.269	-0.797	0.282	0.012
H14	3.468	-0.303	-0.725	0.008	-0.021	0.014	0.628	-0.335	-0.674	-0.001
H15	1.583	-1.218	0.427	-0.050	-0.028	-0.084	0.584	0.811	0.004	0.026
H16	1.251	1.821	0.872	-0.036	0.014	0.031	0.129	-0.468	0.353	0.000
H17	1.763	0.637	2.056	0.005	-0.037	-0.045	1.393	-0.331	2.352	0.043
H18	-0.194	-1.002	3.013	-0.048	-0.002	-0.038	2.841	-2.757	2.898	0.120
H19	-2.787	-1.106	3.010	-0.007	-0.005	-0.045	0.488	0.804	-0.909	-0.017
H20	-3.801	0.564	1.333	-0.005	-0.021	0.017	0.576	-0.059	0.366	-0.002
H21	-0.063	-1.976	-1.144	-0.012	-0.007	0.069	0.143	2.104	-1.642	0.065
H22	-1.199	-1.167	-3.416	-0.042	0.013	0.061	-1.011	-0.808	-1.034	0.016
H23	-0.328	1.230	-4.076	0.001	0.009	0.068	-0.351	0.369	-0.821	0.026

Sum of the work: 1.993 eV. Energy above the relaxed shape: 1.958 eV

# CC(=O)N[C@@H](CC(F)F)N=O

atom	x (Å)	y (Å)	z (Å)	dx (Å)	dy (Å)	dz (Å)	Fx (eV/Å)	Fy (eV/Å)	Fz (eV/Å)	work (eV)
C1	-0.677	1.242	-2.516	-0.022	-0.029	0.010	-1.450	2.995	-0.249	0.029
C2	-0.566	0.214	-1.445	0.001	-0.061	-0.044	-0.426	9.761	2.359	0.350
O3	-0.608	-0.885	-1.640	0.033	0.041	-0.060	-0.273	-10.397	-1.965	0.159
N4	-0.428	0.747	-0.191	-0.057	-0.056	-0.035	-0.071	3.468	1.436	0.120
C5	-0.512	-0.024	1.011	-0.025	-0.017	-0.006	1.831	2.048	0.758	0.043
C6	0.818	-0.505	1.567	-0.014	0.065	0.029	1.253	-1.635	-1.743	0.087
C7	1.276	-1.836	0.741	-0.017	-0.071	-0.002	-0.585	6.991	-1.564	0.242
F8	2.469	-2.070	1.207	-0.047	0.077	0.007	2.099	-1.590	0.452	0.109
F9	0.426	-2.751	0.980	-0.017	0.050	0.022	-1.717	-3.106	0.572	0.057
N10	-1.060	0.801	2.208	0.006	0.035	0.042	0.307	-2.404	-0.673	0.055
O11	-1.243	1.917	1.914	-0.001	-0.019	-0.027	-0.547	2.783	-0.093	0.025
H12	-0.548	2.368	-2.218	-0.010	0.067	-0.020	-0.211	-2.192	-0.179	0.071
H13	0.118	1.021	-3.169	0.007	-0.014	0.091	0.764	-0.178	-1.273	0.054
H14	-1.673	1.191	-3.057	-0.050	0.038	-0.048	1.297	-0.261	0.641	0.053
H15	-0.520	1.835	-0.053	-0.040	0.040	-0.039	0.218	-3.136	-0.352	0.060
H16	-1.149	-0.823	0.877	0.040	0.004	0.032	-1.468	-1.841	-0.133	0.035
H17	0.702	-0.881	2.572	-0.010	0.013	0.000	-0.025	0.127	0.438	-0.001
H18	1.688	0.208	1.497	0.091	0.003	0.000	-1.243	-0.424	0.075	0.057
H19	1.288	-1.548	-0.374	-0.069	0.055	-0.044	0.244	-1.009	1.492	0.069

Sum of the work: 1.673 eV. Energy above the relaxed shape: 1.651 eV

# C=C[C@@H](CN)N/C=C\c1cccs1

atom	x (Å)	y (Å)	z (Å)	dx (Å)	dy (Å)	dz (Å)	Fx (eV/Å)	Fy (eV/Å)	Fz (eV/Å)	work (eV)
C1	-1.986	-1.278	3.292	-0.026	-0.040	-0.031	5.329	2.775	-4.560	0.054
C2	-1.056	-1.697	2.405	0.006	-0.197	0.029	-0.995	5.640	2.283	0.525
C3	-0.137	-0.680	1.888	-0.081	-0.171	0.011	3.173	5.020	1.925	0.547
C4	1.585	-0.830	2.293	0.230	0.137	0.056	-9.419	-9.501	-3.540	1.833
N5	2.166	0.055	1.565	-0.170	0.099	-0.107	10.271	4.845	1.705	0.724
N6	-0.166	-0.434	0.541	-0.043	-0.049	0.112	1.599	2.227	-8.546	0.568
C7	-1.306	0.180	-0.167	-0.024	0.069	-0.037	2.649	-3.914	7.028	0.297
C8	-1.693	0.708	-1.220	-0.244	0.072	0.142	8.447	1.318	-6.736	1.461
C9	-0.309	0.917	-2.405	0.154	0.072	-0.005	-4.413	-2.467	7.095	0.446
C10	-0.651	1.397	-3.528	0.019	-0.117	0.057	-1.831	5.094	-7.726	0.536
C11	0.510	1.623	-4.454	0.036	0.064	-0.034	-1.004	-4.498	6.266	0.269
C12	1.493	0.861	-3.846	-0.056	-0.059	0.024	5.457	2.812	-4.262	0.287
S13	1.278	0.282	-2.275	0.115	0.028	0.064	-0.509	0.398	-0.415	0.037
H14	-2.454	-1.892	3.801	0.195	0.101	0.131	-5.068	-5.836	4.305	0.507
H15	-1.997	-0.301	3.615	0.028	-0.044	-0.161	0.082	2.094	0.494	0.085
H16	-1.094	-2.584	1.980	-0.076	-0.103	0.064	0.263	-4.212	-1.694	-0.153
H17	-0.123	0.573	2.378	0.119	0.115	0.008	-1.066	-3.311	-0.061	0.254
H18	1.612	-1.950	1.691	0.093	-0.002	-0.099	0.575	2.480	1.666	0.058
H19	1.383	-1.089	3.240	-0.032	-0.014	-0.083	0.812	0.210	4.054	0.183
H20	2.475	0.892	2.327	0.108	0.075	0.124	-1.156	-1.977	-2.792	0.310
H21	3.197	-0.574	1.721	-0.067	-0.131	0.023	-2.322	3.073	-1.672	0.143
H22	0.772	-0.032	-0.077	0.022	-0.003	-0.138	-2.783	-1.739	3.426	0.264
H23	-2.085	0.008	0.436	0.068	-0.004	-0.068	-3.151	-0.567	2.736	0.199
H24	-2.545	1.001	-1.614	-0.093	0.054	0.005	-3.846	1.190	-1.307	-0.208
H25	-1.651	1.877	-3.981	-0.029	-0.082	-0.146	1.904	-1.408	1.965	0.113
H26	0.462	1.999	-5.373	-0.038	-0.042	0.012	0.158	1.511	-3.414	0.055
H27	2.649	1.056	-4.348	0.112	0.259	-0.068	-3.158	-1.259	1.778	0.400

Sum of the work: 9.795 eV. Energy above the relaxed shape: 11.076 eV